Computed geometry (isolated molecules, Å, at the energy minimum)

20
C5H10F2N2O
C 0.41 1.67 0.87
C -0.86 -1.41 -0.84
H -3.03 -1.48 -0.68
C 2.65 0.55 -0.36
H 3.35 0.01 -0.99
C 0.29 0.40 0.05
F -2.28 -3.18 -1.41
H -1.12 1.34 2.14
F -2.17 -2.61 0.70
N -0.82 -0.19 -0.05
H 1.20 1.54 1.61
C -2.16 -2.12 -0.56
O 1.39 -0.08 -0.59
H -0.82 -1.18 -1.90
H 2.96 0.46 0.68
H -1.53 2.20 0.85
H -0.04 -2.09 -0.61
N -0.80 2.09 1.54
H 0.75 2.47 0.21
H 2.64 1.59 -0.66

Structure: CO/C(CN)=N\CC(F)F

25
C7H14N2O2
H -0.30 1.17 2.94
C -1.08 -1.57 -0.36
C -0.89 -1.03 -1.78
C 0.34 -0.15 -1.89
C -0.48 0.16 1.08
H -1.76 -0.43 -2.05
H -0.80 -1.87 -2.47
O 0.83 -0.20 0.90
H -1.91 -2.27 -0.37
O 0.27 1.06 -1.83
H 1.77 -1.66 -1.35
C 1.84 0.78 1.08
H 1.71 1.59 0.36
C 1.66 -0.86 -2.08
H 1.68 -1.32 -3.07
H -0.18 -2.12 -0.04
H -2.57 1.87 1.26
N -1.42 -0.49 0.55
H 2.78 0.28 0.89
H 1.84 1.17 2.10
H -2.64 0.81 2.45
C -0.76 1.35 1.97
N -2.16 1.66 2.16
H 2.48 -0.15 -2.00
H -0.27 2.23 1.55

Structure: CO/C(CN)=N\CCC(C)=O

17
C4H9FN2O
C 0.06 1.93 -0.85
F -0.89 2.32 0.09
N -0.73 0.13 2.22
H -1.12 -0.80 2.18
H 1.02 2.32 -0.51
C 0.05 -2.07 -1.44
H 0.80 -1.71 -2.15
C 0.30 -0.22 -0.02
H 0.89 1.19 1.47
H 1.23 -0.49 1.86
H 0.10 -3.15 -1.34
H -0.93 -1.75 -1.78
C 0.49 0.18 1.42
N 0.08 0.51 -1.04
O 0.31 -1.55 -0.14
H -0.23 2.40 -1.79
H -1.41 0.76 1.82

Structure: CO/C(CN)=N/CF

17
C4H9FN2O
C 1.09 0.96 -0.21
N 1.19 1.71 -1.44
F -2.75 -0.96 -2.09
H 2.01 0.39 -0.06
H 1.24 1.06 -2.22
C -1.98 -1.01 -0.95
H 0.33 2.21 -1.59
C -0.08 0.01 -0.13
H 0.69 0.40 2.46
H 1.67 -0.91 1.76
C 0.67 -0.61 2.06
N -0.90 -0.09 -1.10
H 0.31 -1.29 2.83
O -0.26 -0.74 0.99
H 1.03 1.66 0.63
H -1.63 -2.03 -0.83
H -2.63 -0.74 -0.11

Structure: CO/C(CN)=N\CF